Bond dissociation enthalpies, calculated (isolated molecules, 298.15 K, some bonds left out, machine-learned potential, ±0.6 kcal/mol)

COC(=O)COc1cccc(F)c1:

bond: radicals formed, bond dissociation enthalpy (kcal/mol)
C-F: COC(=O)COc1c[c]ccc1 + [F], 126.5
C-H: COC(=O)COc1cc[c]c(F)c1 + [H], 116.2
C-H: COC(=O)COc1[c]c(F)ccc1 + [H], 115.2
C-H: COC(=O)COc1[c]ccc(F)c1 + [H], 113.4
C-H: COC(=O)COc1c[c]cc(F)c1 + [H], 113.0
C-O: COC(=O)C[O] + Fc1c[c]ccc1, 102.6
C-H: [CH2]OC(=O)COc1cccc(F)c1 + [H], 100.1
C-O: C[O] + O=[C]COc1cccc(F)c1, 100.0
C-H: COC(=O)[CH]Oc1cccc(F)c1 + [H], 89.9
C-C: CO[C]=O + [CH2]Oc1cccc(F)c1, 88.4
C-O: [CH2]C(=O)OC + [O]c1cccc(F)c1, 60.4

COC(=O)COc1cccc(N(C)C)c1:

C-H: COC(=O)COc1[c]ccc(N(C)C)c1 + [H], 113.7
C-H: COC(=O)COc1cc[c]c(N(C)C)c1 + [H], 112.3
C-H: COC(=O)COc1c[c]cc(N(C)C)c1 + [H], 112.3
C-H: COC(=O)COc1[c]c(N(C)C)ccc1 + [H], 110.8
C-O: COC(=O)C[O] + CN(C)c1c[c]ccc1, 102.7
C-O: C[O] + CN(C)c1cccc(OC[C]=O)c1, 100.0
C-H: [CH2]OC(=O)COc1cccc(N(C)C)c1 + [H], 99.8
C-N: COC(=O)COc1c[c]ccc1 + C[N]C, 95.0
C-H: [CH2]N(C)c1cccc(OCC(=O)OC)c1 + [H], 90.6
C-H: COC(=O)[CH]Oc1cccc(N(C)C)c1 + [H], 88.9
C-O: [CH3] + CN(C)c1cccc(OCC([O])=O)c1, 88.8
C-C: CO[C]=O + [CH2]Oc1cccc(N(C)C)c1, 88.4
C-N: C[N]c1cccc(OCC(=O)OC)c1 + [CH3], 69.6
C-O: [CH2]C(=O)OC + CN(C)c1cccc([O])c1, 59.3

COC(=O)COc1cccc(N)c1:

C-H: COC(=O)COc1cc[c]c(N)c1 + [H], 114.2
C-H: COC(=O)COc1[c]ccc(N)c1 + [H], 113.7
C-H: COC(=O)COc1[c]c(N)ccc1 + [H], 113.4
C-H: COC(=O)COc1c[c]cc(N)c1 + [H], 112.6
C-N: COC(=O)COc1c[c]ccc1 + [NH2], 104.4
C-O: COC(=O)C[O] + Nc1c[c]ccc1, 102.6
C-O: C[O] + Nc1cccc(OC[C]=O)c1, 100.0
C-H: [CH2]OC(=O)COc1cccc(N)c1 + [H], 99.8
N-H: COC(=O)COc1cccc([NH])c1 + [H], 90.7
C-H: COC(=O)[CH]Oc1cccc(N)c1 + [H], 89.2
C-O: [CH3] + Nc1cccc(OCC([O])=O)c1, 88.8
C-C: CO[C]=O + [CH2]Oc1cccc(N)c1, 88.3
C-O: [CH2]C(=O)OC + Nc1cccc([O])c1, 59.2

COC(=O)COc1cccc(O)c1:

C-H: COC(=O)COc1cc[c]c(O)c1 + [H], 114.4
C-H: COC(=O)COc1[c]c(O)ccc1 + [H], 113.7
C-H: COC(=O)COc1[c]ccc(O)c1 + [H], 113.7
C-H: COC(=O)COc1c[c]cc(O)c1 + [H], 112.7
C-O: COC(=O)COc1c[c]ccc1 + [OH], 111.6
C-O: COC(=O)C[O] + Oc1c[c]ccc1, 102.6
C-H: [CH2]OC(=O)COc1cccc(O)c1 + [H], 99.9
C-O: C[O] + O=[C]COc1cccc(O)c1, 99.8
C-H: COC(=O)[CH]Oc1cccc(O)c1 + [H], 89.6
C-O: [CH3] + [O]C(=O)COc1cccc(O)c1, 89.2
C-C: CO[C]=O + [CH2]Oc1cccc(O)c1, 88.3
O-H: COC(=O)COc1cccc([O])c1 + [H], 86.6
C-O: [CH2]C(=O)OC + [O]c1cccc(O)c1, 59.2

COC(=O)COc1cccc(OC(C)=O)c1:

C-H: COC(=O)COc1cc[c]c(OC(C)=O)c1 + [H], 114.6
C-H: COC(=O)COc1[c]ccc(OC(C)=O)c1 + [H], 113.3
C-H: COC(=O)COc1c[c]cc(OC(C)=O)c1 + [H], 111.6
C-H: COC(=O)COc1[c]c(OC(C)=O)ccc1 + [H], 111.4
C-O: COC(=O)C[O] + CC(=O)Oc1c[c]ccc1, 102.5
C-O: C[O] + CC(=O)Oc1cccc(OC[C]=O)c1, 100.0
C-O: COC(=O)COc1c[c]ccc1 + CC([O])=O, 99.7
C-H: [CH2]OC(=O)COc1cccc(OC(C)=O)c1 + [H], 99.5
C-H: [CH2]C(=O)Oc1cccc(OCC(=O)OC)c1 + [H], 98.8
C-C: COC(=O)COc1cccc(O[C]=O)c1 + [CH3], 92.8
C-H: COC(=O)[CH]Oc1cccc(OC(C)=O)c1 + [H], 89.3
C-O: [CH3] + CC(=O)Oc1cccc(OCC([O])=O)c1, 88.7
C-C: CO[C]=O + [CH2]Oc1cccc(OC(C)=O)c1, 88.0
C-O: COC(=O)COc1cccc([O])c1 + C[C]=O, 74.7
C-O: [CH2]C(=O)OC + CC(=O)Oc1cccc([O])c1, 59.7

COC(=O)COc1cccc(S(C)(=O)=O)c1:

C-H: COC(=O)COc1cc[c]c(S(C)(=O)=O)c1 + [H], 115.5
C-H: COC(=O)COc1[c]c(S(C)(=O)=O)ccc1 + [H], 114.1
C-H: COC(=O)COc1[c]ccc(S(C)(=O)=O)c1 + [H], 114.1
C-H: COC(=O)COc1c[c]cc(S(C)(=O)=O)c1 + [H], 113.2
C-H: [CH2]S(=O)(=O)c1cccc(OCC(=O)OC)c1 + [H], 104.4
C-O: COC(=O)C[O] + CS(=O)(=O)c1c[c]ccc1, 104.0
C-O: C[O] + CS(=O)(=O)c1cccc(OC[C]=O)c1, 100.2
C-H: [CH2]OC(=O)COc1cccc(S(C)(=O)=O)c1 + [H], 100.0
C-H: COC(=O)[CH]Oc1cccc(S(C)(=O)=O)c1 + [H], 91.5
C-O: [CH3] + CS(=O)(=O)c1cccc(OCC([O])=O)c1, 90.0
C-C: CO[C]=O + [CH2]Oc1cccc(S(C)(=O)=O)c1, 89.4
C-S: COC(=O)COc1c[c]ccc1 + C[S](=O)=O, 84.0
C-S: COC(=O)COc1cccc([S](=O)=O)c1 + [CH3], 72.2
C-O: [CH2]C(=O)OC + CS(=O)(=O)c1cccc([O])c1, 63.1

COC(=O)COc1cccc(S)c1:

C-H: COC(=O)COc1cc[c]c(S)c1 + [H], 114.4
C-H: COC(=O)COc1[c]ccc(S)c1 + [H], 113.2
C-H: COC(=O)COc1c[c]cc(S)c1 + [H], 112.7
C-H: COC(=O)COc1[c]c(S)ccc1 + [H], 112.6
C-O: COC(=O)C[O] + Sc1c[c]ccc1, 102.5
C-H: [CH2]OC(=O)COc1cccc(S)c1 + [H], 99.9
C-O: C[O] + O=[C]COc1cccc(S)c1, 99.9
C-H: COC(=O)[CH]Oc1cccc(S)c1 + [H], 89.6
C-O: [CH3] + [O]C(=O)COc1cccc(S)c1, 89.2
C-C: CO[C]=O + [CH2]Oc1cccc(S)c1, 88.3
C-S: COC(=O)COc1c[c]ccc1 + [SH], 87.7
S-H: COC(=O)COc1cccc([S])c1 + [H], 80.3
C-O: [CH2]C(=O)OC + [O]c1cccc(S)c1, 59.9

COC(=O)COc1cccc(SC)c1:

C-H: COC(=O)COc1cc[c]c(SC)c1 + [H], 113.6
C-H: COC(=O)COc1[c]ccc(SC)c1 + [H], 113.4
C-H: COC(=O)COc1c[c]cc(SC)c1 + [H], 112.6
C-H: COC(=O)COc1[c]c(SC)ccc1 + [H], 111.6
C-O: COC(=O)C[O] + CSc1c[c]ccc1, 102.8
C-O: C[O] + CSc1cccc(OC[C]=O)c1, 100.0
C-H: [CH2]Sc1cccc(OCC(=O)OC)c1 + [H], 93.9
C-H: COC(=O)[CH]Oc1cccc(SC)c1 + [H], 89.9
C-O: [CH3] + CSc1cccc(OCC([O])=O)c1, 89.4
C-C: CO[C]=O + [CH2]Oc1cccc(SC)c1, 88.7
C-S: COC(=O)COc1c[c]ccc1 + C[S], 86.8
C-S: COC(=O)COc1cccc([S])c1 + [CH3], 67.6
C-O: [CH2]C(=O)OC + CSc1cccc([O])c1, 59.3